Computed conformers (isolated molecules, atoms numbered as in the SMILES, hydrogens last, from a machine-learned potential, ±0.1 kcal/mol):

**C[C@@H](c1ccoc1)[C@H]1C[C@@](Cl)(C(=O)OCC=O)N1**

| conformer | shape | relative energy (kcal/mol) |
| --- | --- | --- |
| 1 | C1-C2-C3-C4 -152°; C1-C2-C8-C9 79°; C9-C10-C12-O13 118°; C10-C12-O14-C15 173°; C12-O14-C15-C16 -75° | 0.00 |
| 2 | C1-C2-C3-C4 61°; C1-C2-C8-C9 -165°; C9-C10-C12-O13 137°; C10-C12-O14-C15 179°; C12-O14-C15-C16 -70° | 0.52 |
| 3 | C1-C2-C3-C4 52°; C1-C2-C8-C9 68°; C9-C10-C12-O13 -21°; C10-C12-O14-C15 179°; C12-O14-C15-C16 70° | 0.75 |
| 4 | C1-C2-C3-C4 51°; C1-C2-C8-C9 69°; C9-C10-C12-O13 -17°; C10-C12-O14-C15 179°; C12-O14-C15-C16 -74° | 1.34 |
| 5 | C1-C2-C3-C4 50°; C1-C2-C8-C9 69°; C9-C10-C12-O13 -21°; C10-C12-O14-C15 180°; C12-O14-C15-C16 177° | 1.50 |

**C[C@@H](c1ccoc1)[C@H]1C[C@](Cl)(C(=O)OCC=O)N1**

| conformer | shape | relative energy (kcal/mol) |
| --- | --- | --- |
| 1 | C1-C2-C3-C4 49°; C1-C2-C8-C9 68°; C9-C10-C12-O13 -114°; C10-C12-O14-C15 -171°; C12-O14-C15-C16 74° | 0.00 |
| 2 | C1-C2-C3-C4 60°; C1-C2-C8-C9 -165°; C9-C10-C12-O13 9°; C10-C12-O14-C15 164°; C12-O14-C15-C16 -74° | 0.44 |
| 3 | C1-C2-C3-C4 57°; C1-C2-C8-C9 -51°; C9-C10-C12-O13 -113°; C10-C12-O14-C15 -170°; C12-O14-C15-C16 73° | 1.03 |
| 4 | C1-C2-C3-C4 50°; C1-C2-C8-C9 68°; C9-C10-C12-O13 -119°; C10-C12-O14-C15 177°; C12-O14-C15-C16 -68° | 1.37 |